Distorted molecules: calculated positions (Å), relaxed positions (Å), forces (kcal/mol/Å, ±0.2) and work on the way back, half of force times distance (kcal/mol); atoms in the order of the SMILES, hydrogens last

C=C(/C=C/[SiH3])C(F)F

C1: at (-0.519, 0.175, 2.596); relaxed (-0.480, 0.194, 2.447); force (142.8, 23.4, -244.5); work (21.2)
C2: at (-0.676, -0.042, 1.157); relaxed (-0.610, -0.053, 1.138); force (108.2, 56.6, 92.9); work (2.4)
C3: at (0.571, 0.321, 0.229); relaxed (0.487, 0.183, 0.203); force (-391.7, -118.8, -168.8); work (26.8)
C4: at (0.378, 0.129, -1.109); relaxed (0.456, 0.002, -1.130); force (37.0, -13.4, -43.4); work (2.7)
Si5: at (1.955, 0.373, -2.321); relaxed (1.933, 0.336, -2.200); force (-18.3, -30.6, 68.2); work (4.9)
C6: at (-1.866, -0.602, 0.554); relaxed (-1.889, -0.616, 0.591); force (27.3, -59.7, 42.8); work (0.9)
F7: at (-2.716, -0.903, 1.548); relaxed (-2.779, -0.878, 1.579); force (-17.8, -25.9, 22.7); work (0.6)
F8: at (-2.519, 0.173, -0.194); relaxed (-2.482, 0.284, -0.242); force (-49.5, 83.9, -75.2); work (5.5)
H9: at (-1.189, 0.031, 3.215); relaxed (-1.286, 0.005, 3.139); force (-148.8, -36.1, 133.2); work (2.6)
H10: at (0.439, 0.592, 2.911); relaxed (0.446, 0.591, 2.835); force (-8.2, -4.1, -1.4); work (0.0)
H11: at (1.289, 0.493, 0.672); relaxed (1.403, 0.534, 0.668); force (296.6, 83.3, 165.8); work (18.3)
H12: at (-0.523, -0.386, -1.676); relaxed (-0.469, -0.327, -1.591); force (34.9, 34.1, 42.6); work (3.8)
H13: at (1.698, 1.351, -3.305); relaxed (1.626, 1.372, -3.206); force (-1.7, 21.1, -20.9); work (-0.8)
H14: at (3.097, 0.664, -1.370); relaxed (3.037, 0.797, -1.336); force (-9.4, 4.8, -13.0); work (0.4)
H15: at (2.274, -0.942, -2.900); relaxed (2.346, -0.886, -2.919); force (-1.8, 0.2, -6.3); work (0.0)
H16: at (-1.618, -1.466, -0.049); relaxed (-1.739, -1.537, 0.026); force (0.3, -18.8, 5.2); work (0.8)

Sum of the work: 90.3 kcal/mol. Energy above the relaxed shape: 82.9 kcal/mol

CO/C=C(\c1ccncc1)C1CC1

C1: at (-1.460, 1.689, 2.948); relaxed (-1.389, 1.717, 2.944); force (143.3, 0.7, 17.3); work (5.1)
O2: at (-0.469, 1.360, 1.847); relaxed (-0.517, 1.342, 1.887); force (-47.3, 28.7, 62.2); work (2.1)
C3: at (-0.912, 0.279, 1.230); relaxed (-0.934, 0.258, 1.196); force (-5.8, 2.2, 4.0); work (0.0)
C4: at (-0.238, -0.267, 0.254); relaxed (-0.262, -0.318, 0.182); force (13.9, -56.2, -67.7); work (3.7)
C5: at (1.059, 0.119, -0.329); relaxed (1.052, 0.112, -0.325); force (-56.0, 3.1, 51.5); work (0.3)
C6: at (1.777, 1.140, 0.110); relaxed (1.715, 1.274, 0.089); force (-6.5, 142.5, 71.5); work (9.0)
C7: at (3.013, 1.537, -0.435); relaxed (2.954, 1.585, -0.456); force (-36.5, 41.5, 43.8); work (1.6)
N8: at (3.577, 0.882, -1.347); relaxed (3.588, 0.846, -1.370); force (19.9, -91.6, -74.2); work (2.6)
C9: at (2.880, -0.295, -1.736); relaxed (2.954, -0.260, -1.765); force (90.6, 37.6, -33.2); work (4.5)
C10: at (1.664, -0.600, -1.277); relaxed (1.714, -0.659, -1.288); force (-1.6, -113.8, -58.3); work (3.6)
C11: at (-0.810, -1.492, -0.398); relaxed (-0.879, -1.525, -0.444); force (-55.8, -26.0, -15.4); work (2.7)
C12: at (-2.363, -1.655, -0.617); relaxed (-2.364, -1.641, -0.638); force (49.1, 37.1, 15.4); work (0.1)
C13: at (-1.557, -1.452, -1.779); relaxed (-1.468, -1.433, -1.826); force (64.0, 53.6, -38.3); work (4.3)
H14: at (-0.960, 2.538, 3.420); relaxed (-0.961, 2.601, 3.402); force (-9.9, 0.1, 0.1); work (0.0)
H15: at (-2.333, 1.945, 2.564); relaxed (-2.383, 1.950, 2.560); force (-89.3, 20.9, -40.5); work (2.4)
H16: at (-1.473, 0.899, 3.674); relaxed (-1.459, 0.920, 3.685); force (-5.2, -13.1, 0.7); work (-0.2)
H17: at (-1.851, -0.137, 1.545); relaxed (-1.884, -0.158, 1.513); force (-5.2, -3.0, 2.9); work (0.1)
H18: at (1.259, 1.946, 0.806); relaxed (1.280, 1.930, 0.822); force (32.1, -47.7, -28.5); work (0.5)
H19: at (3.500, 2.481, -0.163); relaxed (3.466, 2.484, -0.137); force (-8.2, -8.2, 7.3); work (0.2)
H20: at (3.474, -0.912, -2.490); relaxed (3.465, -0.862, -2.508); force (-28.2, 19.0, 26.6); work (0.4)
H21: at (1.246, -1.595, -1.601); relaxed (1.269, -1.566, -1.671); force (7.1, 31.4, 4.0); work (0.4)
H22: at (-0.377, -2.485, -0.181); relaxed (-0.371, -2.457, -0.228); force (1.9, 18.5, -3.4); work (0.3)
H23: at (-2.819, -2.535, -0.439); relaxed (-2.809, -2.615, -0.505); force (-26.1, -67.7, 12.9); work (2.2)
H24: at (-2.928, -0.842, -0.319); relaxed (-2.986, -0.813, -0.336); force (-25.2, 35.3, 13.0); work (1.1)
H25: at (-1.511, -0.416, -2.282); relaxed (-1.475, -0.455, -2.284); force (-8.0, -38.7, 22.3); work (0.6)
H26: at (-1.283, -2.217, -2.491); relaxed (-1.315, -2.257, -2.505); force (-7.1, -6.2, 4.0); work (0.2)

Sum of the work: 47.7 kcal/mol. Energy above the relaxed shape: 47.4 kcal/mol

O=C/C(CC(F)(F)F)=N/O

O1: at (1.501, -0.597, -2.109); relaxed (1.487, -0.614, -2.110); force (-0.6, 1.3, 20.8); work (0.0)
C2: at (1.727, -0.562, -0.908); relaxed (1.723, -0.572, -0.926); force (4.2, -2.4, -32.0); work (0.3)
C3: at (0.659, -0.456, 0.091); relaxed (0.652, -0.470, 0.095); force (-9.0, 0.3, 9.3); work (0.0)
C4: at (-0.768, -0.333, -0.325); relaxed (-0.774, -0.325, -0.330); force (9.2, -7.7, -3.4); work (0.0)
C5: at (-1.165, 1.072, -0.493); relaxed (-1.194, 1.122, -0.436); force (-46.3, 51.4, 38.4); work (3.1)
F6: at (-0.414, 1.806, -1.292); relaxed (-0.417, 1.800, -1.285); force (3.5, -8.6, -11.3); work (0.0)
F7: at (-2.470, 1.201, -0.881); relaxed (-2.451, 1.213, -0.880); force (22.1, -12.7, -11.1); work (0.1)
F8: at (-1.162, 1.710, 0.703); relaxed (-1.138, 1.751, 0.740); force (10.3, -2.5, 1.4); work (0.1)
N9: at (1.069, -0.539, 1.301); relaxed (1.085, -0.572, 1.298); force (23.3, -4.1, 5.3); work (0.2)
O10: at (0.097, -0.496, 2.242); relaxed (0.073, -0.517, 2.230); force (-50.4, 10.1, -59.4); work (0.9)
H11: at (2.755, -0.639, -0.539); relaxed (2.743, -0.623, -0.520); force (-0.6, 1.0, 6.3); work (0.1)
H12: at (-0.871, -0.726, -1.312); relaxed (-0.891, -0.764, -1.318); force (-2.5, -19.5, -13.6); work (0.4)
H13: at (-1.424, -0.804, 0.406); relaxed (-1.437, -0.812, 0.380); force (-0.5, 1.5, -5.1); work (0.1)
H14: at (0.506, -0.614, 3.050); relaxed (0.541, -0.617, 3.063); force (37.3, -8.2, 54.3); work (1.0)

Sum of the work: 6.2 kcal/mol. Energy above the relaxed shape: 6.2 kcal/mol